Calculated conformers (gas phase, atoms numbered as in the SMILES, hydrogens last, machine-learned potential, ±0.4 kJ/mol)

CS(=O)(=O)[C@@H]1C[C@H]1/C=C\c1cccs1

conformer: shape, ΔE (kJ/mol)
1: C1-S2-C5-C6 -87°; C6-C7-C8-C9 -172°; C8-C9-C10-C11 -32°, 0.0
2: C1-S2-C5-C6 141°; C6-C7-C8-C9 179°; C8-C9-C10-C11 51°, 5.5
3: C1-S2-C5-C6 -82°; C6-C7-C8-C9 111°; C8-C9-C10-C11 34°, 6.2
4: C1-S2-C5-C6 -81°; C6-C7-C8-C9 -129°; C8-C9-C10-C11 31°, 6.2
5: C1-S2-C5-C6 -76°; C6-C7-C8-C9 130°; C8-C9-C10-C11 23°, 6.4

Nc1c(CC(F)F)ccc(CCO)c1[N+](=O)[O-]

1: H18-N1-C2-C3 -29°; C2-C3-C4-C5 87°; C3-C4-C5-F6 175°; C9-C10-C11-C12 -82°; C10-C11-C12-O13 178°; hydrogen bond N1-H···O17 2.00 Å, 0.0
2: H18-N1-C2-C3 -161°; C2-C3-C4-C5 88°; C3-C4-C5-F6 -63°; C9-C10-C11-C12 -84°; C10-C11-C12-O13 62°; hydrogen bond N1-H···O16 2.00 Å, 0.4
3: H18-N1-C2-C3 -154°; C2-C3-C4-C5 -79°; C3-C4-C5-F6 173°; C9-C10-C11-C12 -75°; C10-C11-C12-O13 -53°; hydrogen bond N1-H···O17 2.02 Å; hydrogen bond O13-H···O16 2.01 Å, 2.2
4: H18-N1-C2-C3 -29°; C2-C3-C4-C5 88°; C3-C4-C5-F6 175°; C9-C10-C11-C12 110°; C10-C11-C12-O13 -63°; hydrogen bond N1-H···O16 2.02 Å, 2.4
5: H18-N1-C2-C3 -33°; C2-C3-C4-C5 89°; C3-C4-C5-F6 -62°; C9-C10-C11-C12 -82°; C10-C11-C12-O13 174°; hydrogen bond N1-H···O17 2.00 Å, 4.6

C=C(/C=C/CF)C(C)=O

1: C1-C2-C3-C4 34°; C3-C4-C5-F6 123°; C1-C2-C7-C8 -4°, 0.0
2: C1-C2-C3-C4 30°; C3-C4-C5-F6 -124°; C1-C2-C7-C8 -6°, 0.0
3: C1-C2-C3-C4 175°; C3-C4-C5-F6 120°; C1-C2-C7-C8 -7°, 1.1
4: C1-C2-C3-C4 -41°; C3-C4-C5-F6 0°; C1-C2-C7-C8 -175°, 6.4
5: C1-C2-C3-C4 -164°; C3-C4-C5-F6 1°; C1-C2-C7-C8 -138°, 9.8

c1ccc(C[C@@H]2CCCc3ncncc3N2)cc1

1: C3-C4-C5-C6 69°; C4-C5-C6-C7 -179°, 0.0
2: C3-C4-C5-C6 107°; C4-C5-C6-C7 -64°, 6.8
3: C3-C4-C5-C6 -108°; C4-C5-C6-C7 -177°, 7.6
4: C3-C4-C5-C6 93°; C4-C5-C6-C7 63°, 12.7

C=C(C)[C@@H]1C(=O)N[C@@H]1c1ccncc1

1: C1-C2-C4-C5 -5°; N7-C8-C9-C10 149°, 0.0
2: C1-C2-C4-C5 -147°; N7-C8-C9-C10 5°, 3.3

C=C(C)[C@@H]1C(=O)N[C@H]1c1ccncc1

1: C1-C2-C4-C5 -143°; N7-C8-C9-C10 -159°, 0.0
2: C1-C2-C4-C5 -9°; N7-C8-C9-C10 34°, 0.6